**Enthalpies of isomers of C13H17ClO2Si, computed (isolated molecules, 298.15 K, ±0.03 eV)**

| isomer | relative enthalpy (eV) |
| --- | --- |
| C[Si](C)(C)[C@H]1COC(=O)[C@@H]1c1ccc(Cl)cc1 | 0.000 |
| C[Si](C)(C)/C=C/C(=O)OCc1ccc(Cl)cc1 | 0.606 |